Vibrations of C=C[C@H](C#N)OC/C=C\c1ccncc1, C12H12N2O (calculated, isolated molecules, harmonic)

Harmonic vibrations (cm^-1): 23, 34, 50, 79, 89, 132, 155, 165, 220, 241, 276, 338, 386, 390, 412, 446, 467, 557, 568, 629, 665, 678, 686, 752, 775, 818, 865, 887, 899, 970, 976, 986, 1001, 1004, 1006, 1010, 1016, 1031, 1092, 1093, 1112, 1124, 1132, 1219, 1236, 1243, 1272, 1296, 1319, 1330, 1362, 1370, 1408, 1440, 1456, 1461, 1527, 1531, 1595, 1644, 1698, 1699, 2288, 2991, 3007, 3062, 3154, 3156, 3172, 3180, 3182, 3188, 3192, 3210, 3251
Zero-point energy: 134.9 kcal/mol
Entropy at 298.15 K (vibrations below 60 cm^-1 counted as 60): 498.8 J/(mol K)
Rotational constants (GHz): 1.082, 0.355, 0.289